Bond strengths, calculated (gas phase, 298.15 K, ±2 kJ/mol)

**CC(=O)Oc1c[nH]c2cc(CO)ccc12**

bond: radicals formed, bond dissociation enthalpy (kJ/mol)
C-H: CC(=O)Oc1[c][nH]c2cc(CO)ccc12 + [H], 502.2
C-H: CC(=O)Oc1c[nH]c2[c]c(CO)ccc12 + [H], 479.4
C-H: CC(=O)Oc1c[nH]c2cc(CO)c[c]c12 + [H], 476.0
C-H: CC(=O)Oc1c[nH]c2cc(CO)[c]cc12 + [H], 473.5
C-O: CC([O])=O + OCc1ccc2[c]c[nH]c2c1, 438.7
O-H: CC(=O)Oc1c[nH]c2cc(C[O])ccc12 + [H], 437.3
C-C: CC(=O)Oc1c[nH]c2c[c]ccc12 + [CH2]O, 416.5
C-H: [CH2]C(=O)Oc1c[nH]c2cc(CO)ccc12 + [H], 410.5
C-C: [CH3] + O=[C]Oc1c[nH]c2cc(CO)ccc12, 398.5
N-H: CC(=O)OC1=C[N]c2cc(CO)ccc21 + [H], 371.2
C-H: CC(=O)Oc1c[nH]c2cc([CH]O)ccc12 + [H], 346.3
C-O: [CH2]c1ccc2c(OC(C)=O)c[nH]c2c1 + [OH], 338.1
C-O: C[C]=O + [O]c1c[nH]c2cc(CO)ccc12, 280.2

**C[Si](C)(C)C(CBr)C(=O)O**

O-H: C[Si](C)(C)C(CBr)C([O])=O + [H], 458.9
C-O: C[Si](C)(C)C([C]=O)CBr + [OH], 458.0
C-H: [CH2][Si](C)(C)C(CBr)C(=O)O + [H], 423.5
C-H: C[Si](C)(C)C([CH]Br)C(=O)O + [H], 409.1
C-Si: [CH3] + C[Si](C)C(CBr)C(=O)O, 389.2
C-H: C[Si](C)(C)[C](CBr)C(=O)O + [H], 383.2
C-C: C[Si](C)(C)[CH]CBr + O=[C]O, 373.0
C-Si: C[Si](C)C + O=C(O)[CH]CBr, 358.5
C-C: C[Si](C)(C)[CH]C(=O)O + [CH2]Br, 351.7
C-Br: [CH2]C(C(=O)O)[Si](C)(C)C + [Br], 287.8